Electron affinities of radicals (computed, isolated molecules, 298.15 K, ±0.5 kcal/mol)

| radical | anion | electron affinity (kcal/mol) |
| --- | --- | --- |
| [NH]CCOCC1CC1 | [NH-]CCOCC1CC1 | 22.3 |
| C=C(C)C(C)([NH])C#N | C=C(C)C(C)([NH-])C#N | 41.3 |
| C=COC(C=C)B([O])O | C=COC(C=C)B([O-])O | 76.5 |